Conformers, computed (gas phase, atoms numbered as in the SMILES, hydrogens last, ±0.4 kJ/mol)

Nc1ccc(S(N)(=O)=O)c(OC(=O)[C@@H]2CCC[C@H]3CNC[C@H]32)c1F:

| conformer | shape | energy above the lowest (kJ/mol) |
| --- | --- | --- |
| 1 | H25-N1-C2-C3 -26°; C4-C5-S6-N7 -90°; C5-S6-N7-H29 -57°; C5-C10-O11-C12 -72°; C10-O11-C12-O13 0°; C12 on C14 equatorial; C19 on C18 axial; C21 on C22 equatorial; hydrogen bond N7-H···O13 2.02 Å | 0.0 |
| 2 | H25-N1-C2-C3 -163°; C4-C5-S6-N7 115°; C5-S6-N7-H29 113°; C5-C10-O11-C12 -110°; C10-O11-C12-O13 2°; C12 on C14 equatorial; C19 on C18 axial; C21 on C22 equatorial | 9.8 |
| 3 | H25-N1-C2-C3 -27°; C4-C5-S6-N7 -6°; C5-S6-N7-H29 -112°; C5-C10-O11-C12 -107°; C10-O11-C12-O13 -2°; C12 on C14 equatorial; C19 on C18 axial; C21 on C22 equatorial | 16.5 |
| 4 | H25-N1-C2-C3 -161°; C4-C5-S6-N7 2°; C5-S6-N7-H29 -119°; C5-C10-O11-C12 109°; C10-O11-C12-O13 0°; C12 on C14 axial; C19 on C18 equatorial; C21 on C22 axial | 17.0 |
| 5 | H25-N1-C2-C3 -27°; C4-C5-S6-N7 4°; C5-S6-N7-H29 -120°; C5-C10-O11-C12 110°; C10-O11-C12-O13 1°; C12 on C14 equatorial; C19 on C18 axial; C21 on C22 equatorial | 17.4 |

COc1cccc(S(=O)(=O)NCc2cncc3snnc23)c1:

| conformer | shape | energy above the lowest (kJ/mol) |
| --- | --- | --- |
| 1 | C1-O2-C3-C4 -5°; C6-C7-S8-O9 -37°; C7-S8-N11-C12 70°; S8-N11-C12-C13 -74°; N11-C12-C13-C14 132° | 0.0 |
| 2 | C1-O2-C3-C4 179°; C6-C7-S8-O9 -179°; C7-S8-N11-C12 58°; S8-N11-C12-C13 -86°; N11-C12-C13-C14 -59° | 6.2 |
| 3 | C1-O2-C3-C4 -178°; C6-C7-S8-O9 -4°; C7-S8-N11-C12 -55°; S8-N11-C12-C13 84°; N11-C12-C13-C14 54° | 8.1 |
| 4 | C1-O2-C3-C4 -3°; C6-C7-S8-O9 -30°; C7-S8-N11-C12 77°; S8-N11-C12-C13 -90°; N11-C12-C13-C14 -37° | 18.4 |
| 5 | C1-O2-C3-C4 -178°; C6-C7-S8-O9 -158°; C7-S8-N11-C12 63°; S8-N11-C12-C13 166°; N11-C12-C13-C14 -18° | 19.1 |

Cc1ccc(C/C=C\F)cc1:

| conformer | shape | energy above the lowest (kJ/mol) |
| --- | --- | --- |
| 1 | C4-C5-C6-C7 65°; C5-C6-C7-C8 -113° | 0.0 |
| 2 | C4-C5-C6-C7 74°; C5-C6-C7-C8 -115° | 0.2 |
| 3 | C4-C5-C6-C7 -90°; C5-C6-C7-C8 0° | 12.1 |